A relaxed molecule: calculated positions (pm); atoms in the order of the SMILES, hydrogens last

**C=C[C@H](CF)C[C@@H](C)C=C**

Bonds of each atom but hydrogen, with their lengths:
C1: C2 133.2, H11 107.9, H12 108.3
C2: C1 133.2, C3 150.0, H13 108.6
C3: C2 150.0, C4 151.8, C6 153.1, H14 109.3
C4: C3 151.8, F5 139.2, H15 109.1, H16 108.9
F5: C4 139.2
C6: C3 153.1, C7 153.5, H17 109.5, H18 109.2
C7: C6 153.5, C8 152.1, C9 150.3, H19 109.5
C8: C7 152.1, H20 108.9, H21 109.1, H22 108.9
C9: C7 150.3, C10 133.4, H23 108.3
C10: C9 133.4, H24 108.0, H25 108.1

Double bonds: C1=C2, C9=C10

Angles: C1–C2–C3 124°, C2–C3–C4 111°, C2–C3–C6 112°, C4–C3–C6 110°, C3–C4–F5 110°, C3–C6–C7 115°, C6–C7–C8 110°, C6–C7–C9 111°, C8–C7–C9 113°, C7–C9–C10 126°

C1: at (19.1, -252.2, -142.5)
C2: at (96.4, -147.5, -114.2)
C3: at (53.6, -4.4, -127.9)
C4: at (136.7, 66.6, -233.3)
F5: at (270.8, 68.0, -196.0)
C6: at (62.2, 71.0, 5.1)
C7: at (-19.1, 10.6, 120.4)
C8: at (6.1, 89.8, 247.8)
C9: at (-164.6, 0.1, 84.3)
C10: at (-265.1, 64.7, 143.6)
H11: at (54.9, -353.4, -131.3)
H12: at (-82.4, -239.0, -177.8)
H13: at (197.8, -163.6, -78.7)
H14: at (-49.3, -2.2, -164.8)
H15: at (105.0, 170.4, -244.2)
H16: at (130.3, 15.7, -329.4)
H17: at (28.7, 174.0, -10.8)
H18: at (167.0, 75.9, 35.3)
H19: at (17.2, -91.6, 135.6)
H20: at (-48.6, 48.0, 332.2)
H21: at (-24.5, 193.8, 235.7)
H22: at (112.2, 89.1, 272.2)
H23: at (-188.0, -66.6, 2.2)
H24: at (-249.5, 131.8, 226.8)
H25: at (-366.9, 51.2, 109.8)